## Enthalpies of isomers, calculated (isolated molecules, 298.15 K, ±0.6 kcal/mol)

### C6H10O2S2

| isomer | ΔH relative to the lowest isomer listed (kcal/mol) |
| --- | --- |
| C=CCCSSCC(=O)O | 0.0 |
| CS(=O)(=O)C1=CCC[C@@H]1S | 17.1 |
| CC#CCSCS(C)(=O)=O | 44.1 |
| C=C(S)CO/C=C/[S@@](C)=O | 54.0 |

### C13H11NO2

| isomer | ΔH relative to the lowest isomer listed (kcal/mol) |
| --- | --- |
| COc1cc(Cc2ccccc2)c(C#N)o1 | 0.0 |
| C#CCc1cc(-c2ccc(OC)cc2)no1 | 49.5 |